# Proton affinities (computed, gas phase, 298.15 K, ±0.5 kcal/mol)

## CSCNC(=O)C(N)CF

ion formed	atom	proton affinity (kcal/mol)
CSCNC(=[OH+])C(N)CF	O	217.9
CSCNC(=O)C([NH3+])CF	N	214.5
C[SH+]CNC(=O)C(N)CF	S	202.3

## CSCNC(=O)C(N)CO

ion formed	atom	proton affinity (kcal/mol)
CSCNC(=O)C([NH3+])CO	N	221.4
CSCNC(=[OH+])C(N)CO	O	220.7
C[SH+]CNC(=O)C(N)CO	S	205.4

## CSCNC(=O)C(N)Cc1ccccc1

ion formed	atom	proton affinity (kcal/mol)
CSCNC(=O)C([NH3+])Cc1ccccc1	N	224.3
CSCNC(=[OH+])C(N)Cc1ccccc1	O	223.0
C[SH+]CNC(=O)C(N)Cc1ccccc1	S	205.0

## CSCNC(=O)C(N)Cl

ion formed	atom	proton affinity (kcal/mol)
CSCNC(=[OH+])C(N)Cl	O	210.3
CSCNC(=O)C([NH3+])Cl	N	208.5
C[SH+]CNC(=O)C(N)Cl	S	199.6

## CSCNC(=O)C(N)F

ion formed	atom	proton affinity (kcal/mol)
CSCNC(=[OH+])C(N)F	O	212.2
CSCNC(=O)C([NH3+])F	N	207.6
C[SH+]CNC(=O)C(N)F	S	201.8

## CSCNC(=O)C(N)N

ion formed	atom	proton affinity (kcal/mol)
CSCNC(=O)C(N)[NH3+]	N	220.5
CSCNC(=[OH+])C(N)N	O	220.2
C[SH+]CNC(=O)C(N)N	S	204.2

## CSCNC(=O)C(N)N(C)C

ion formed	atom	proton affinity (kcal/mol)
CSCNC(=O)C(N)[NH+](C)C	N	230.5
CSCNC(=O)C([NH3+])N(C)C	N	223.5
CSCNC(=[OH+])C(N)N(C)C	O	222.8

## CSCNC(=O)C(N)NC(C)=O

ion formed	atom	proton affinity (kcal/mol)
CSCNC(=O)C([NH3+])NC(C)=O	N	220.8
CSCNC(=[OH+])C(N)NC(C)=O	O	220.4
CSCNC(=O)C(N)NC(C)=[OH+]	O	218.5
C[SH+]CNC(=O)C(N)NC(C)=O	S	207.6

## CSCNC(=O)C(N)O

ion formed	atom	proton affinity (kcal/mol)
CSCNC(=O)C([NH3+])O	N	213.8
CSCNC(=[OH+])C(N)O	O	211.8
C[SH+]CNC(=O)C(N)O	S	200.4

## CSCNC(=O)C(N)S

ion formed	atom	proton affinity (kcal/mol)
CSCNC(=O)C([NH3+])S	N	216.6
CSCNC(=[OH+])C(N)S	O	216.1
C[SH+]CNC(=O)C(N)S	S	198.8

## CSCNC(=O)C(N)S(C)(=O)=O

ion formed	atom	proton affinity (kcal/mol)
CSCNC(=[OH+])C(N)S(C)(=O)=O	O	213.8
CSCNC(=O)C([NH3+])S(C)(=O)=O	N	211.5
C[SH+]CNC(=O)C(N)S(C)(=O)=O	S	203.4

## CSCNC(=O)C(N)SC

ion formed	atom	proton affinity (kcal/mol)
CSCNC(=O)C([NH3+])SC	N	219.0
CSCNC(=[OH+])C(N)SC	O	218.3
CSC(N)C(=O)NC[SH+]C	S	204.6
CSCNC(=O)C(N)[SH+]C	S	202.6